**Enthalpies of isomers (calculated, isolated molecules, 298.15 K, ±0.9 kJ/mol)**

**C11H11F3O2S**

| isomer | relative enthalpy (kJ/mol) |
| --- | --- |
| CS(=O)(=O)c1cccc(/C=C/CC(F)(F)F)c1 | 0 |
| CS(=O)(=O)c1cccc(/C=C\CC(F)(F)F)c1 | 7 |

**C6H7ClO**

| isomer | relative enthalpy (kJ/mol) |
| --- | --- |
| C#C[C@@H]1CO[C@@H](Cl)C1 | 0 |
| C#C[C@@H]1CO[C@H](Cl)C1 | 4 |